## Effects of one substituent (computed, isolated molecules, 298.15 K, from a machine-learned potential, ±2 kJ/mol)

### Oxime formation with NO

substituent: molecule | product | reaction enthalpy (kJ/mol)
bromo: COC(=O)CC(=O)CBr | COC(=O)CC(CBr)=NO + O | -53
cyano: COC(=O)CC(=O)CC#N | COC(=O)CC(CC#N)=NO + O | -52
acetamido: COC(=O)CC(=O)CNC(C)=O | COC(=O)CC(CNC(C)=O)=NO + O | -52
methoxycarbonyl: COC(=O)CC(=O)CC(=O)OC | COC(=O)CC(CC(=O)OC)=NO + O | -51
vinyl: C=CCC(=O)CC(=O)OC | C=CCC(CC(=O)OC)=NO + O | -49
methylthio: COC(=O)CC(=O)CSC | COC(=O)CC(CSC)=NO + O | -49
hydroxy: COC(=O)CC(=O)CO | COC(=O)CC(CO)=NO + O | -49
ethyl: CCCC(=O)CC(=O)OC | CCCC(CC(=O)OC)=NO + O | -48
aminomethyl: COC(=O)CC(=O)CCN | COC(=O)CC(CCN)=NO + O | -48
dimethylamino: COC(=O)CC(=O)CN(C)C | COC(=O)CC(CN(C)C)=NO + O | -47
methyl: CCC(=O)CC(=O)OC | CCC(CC(=O)OC)=NO + O | -45
acetoxy: COC(=O)CC(=O)COC(C)=O | COC(=O)CC(COC(C)=O)=NO + O | -44

### Proton affinity

substituent: molecule | product | proton affinity (kJ/mol)
nitro: CC(C)(C)c1nccc([N+](=O)[O-])n1 | CC(C)(C)c1nc([N+](=O)[O-])cc[nH+]1 | 879
cyano: CC(C)(C)c1nccc(C#N)n1 | CC(C)(C)c1nc(C#N)cc[nH+]1 | 885
formyl: CC(C)(C)c1nccc(C=O)n1 | CC(C)(C)c1nc(C=O)cc[nH+]1 | 907
bromo: CC(C)(C)c1nccc(Br)n1 | CC(C)(C)c1nc(Br)cc[nH+]1 | 919
trifluoromethoxy: CC(C)(C)c1nccc(OC(F)(F)F)n1 | CC(C)(C)c1nc(OC(F)(F)F)cc[nH+]1 | 919
ethynyl: C#Cc1ccnc(C(C)(C)C)n1 | C#Cc1cc[nH+]c(C(C)(C)C)n1 | 926
H: CC(C)(C)c1ncccn1 | CC(C)(C)c1nccc[nH+]1 | 930
hydroxymethyl: CC(C)(C)c1nccc(CO)n1 | CC(C)(C)c1nc(CO)cc[nH+]1 | 941
acetoxy: CC(=O)Oc1ccnc(C(C)(C)C)n1 | CC(=O)Oc1cc[nH+]c(C(C)(C)C)n1 | 943
hydroxy: CC(C)(C)c1nccc(O)n1 | CC(C)(C)c1nc(O)cc[nH+]1 | 945
ethyl: CCc1ccnc(C(C)(C)C)n1 | CCc1cc[nH+]c(C(C)(C)C)n1 | 949
isopropenyl: C=C(C)c1ccnc(C(C)(C)C)n1 | C=C(C)c1cc[nH+]c(C(C)(C)C)n1 | 951